# Electron affinities of radicals, computed (gas phase, 298.15 K, ±2 kJ/mol)

{"radical": "C=CN(C)[CH]S(C)(=O)=O", "anion": "C=CN(C)[CH-]S(C)(=O)=O", "electron_affinity_kj_per_mol": 178}
{"radical": "[CH2]S(=O)(=O)CN(C)C=C", "anion": "C=CN(C)CS([CH2-])(=O)=O", "electron_affinity_kj_per_mol": 234}